Proton affinities (calculated, gas phase, 298.15 K, ±1.9 kJ/mol)

C=COCC=CSC

ion formed,atom,proton affinity (kJ/mol)
C=COCC=C[SH+]C,S,835

COC=CC1CC1

ion formed,atom,proton affinity (kJ/mol)
C[OH+]C=CC1CC1,O,802

COCC(C)(C)OC

ion formed,atom,proton affinity (kJ/mol)
COCC(C)(C)[OH+]C,O,878
COC(C)(C)C[OH+]C,O,867

COCC(=O)NCCN

ion formed,atom,proton affinity (kJ/mol)
COCC(=O)NCC[NH3+],N,982

NC1CC(F)CO1

ion formed,atom,proton affinity (kJ/mol)
[NH3+]C1CC(F)CO1,N,914